Computed geometry (gas phase, Å, at the energy minimum):

20
C9H7NO3
H -1.3354 -2.3504 1.2715
N 2.4140 1.1607 -2.7607
H 0.0281 -1.9239 -0.3484
C 0.0795 1.4358 0.1257
O 2.8743 0.2554 -3.4398
C 1.4830 0.7953 -1.6856
H 1.2340 2.8233 -1.0623
O -3.0059 -2.6536 3.2706
H 1.5949 -1.2875 -2.1546
H -2.8630 -0.6464 3.3910
C -1.6350 -1.4408 1.7743
C -1.1972 -0.2217 1.4228
C 0.2831 -0.8844 -0.4925
C -0.2693 0.0987 0.3387
C 1.1606 -0.5433 -1.5067
O 2.6697 2.3464 -2.9078
C -2.5696 -1.5888 2.8941
H -0.3429 2.2019 0.7613
H -1.5600 0.6271 1.9953
C 0.9571 1.7962 -0.8870
SMILES: O=C/C=C/c1ccc([N+](=O)[O-])cc1

21
C9H9NO2
H 0.2745 3.2024 -0.5506
H 2.0606 1.4123 -0.7972
H 0.0869 -3.8765 0.7422
N -3.3836 1.7551 -0.9371
C 0.3411 -2.8367 0.5935
H -1.4004 0.6298 -0.3674
C 0.6224 -0.6084 1.4666
C 0.1128 2.1452 -0.3794
C 1.0014 -0.1427 0.2084
H 1.3380 -0.6932 -1.8357
C 0.7193 -2.3826 -0.6652
O -2.1520 2.5056 -0.8620
H 0.0053 -2.2924 2.6428
H 0.7619 -3.0693 -1.4991
C -1.1170 1.6629 -0.5116
H 1.7620 1.7303 0.8938
C 1.0464 -1.0442 -0.8539
C 1.3101 1.3128 -0.0093
H 0.5832 0.0833 2.2986
C 0.2949 -1.9460 1.6608
O -4.2677 2.4525 -1.2381
SMILES: O=NO/C=C/Cc1ccccc1

21
C9H9NO2
C 0.7951 0.2931 0.1263
H 1.5218 -1.0441 -1.3676
N -3.3804 -1.5426 -2.6139
H 1.3389 2.6540 3.1571
C 1.1875 1.9949 2.3142
H 2.8729 -0.1842 0.3407
H 0.1584 -0.0656 -1.8869
C 2.2435 1.2428 1.8166
H 3.2212 1.3126 2.2726
C -0.0675 1.8975 1.7189
C 2.0459 0.3973 0.7277
O -2.0555 -1.1075 -2.2179
H -0.0685 -2.4386 0.0792
H -1.2386 0.9720 0.1772
H -2.2393 -2.7456 -0.9573
C 0.5645 -0.6294 -1.0475
C -1.5696 -1.9445 -1.2343
O -3.8048 -0.8471 -3.4451
C -0.3711 -1.7472 -0.6956
C -0.2609 1.0507 0.6358
H -0.8935 2.4816 2.0997
SMILES: O=NO/C=C\Cc1ccccc1

11
C3H3F2NO2
C 0.4657 0.2563 -0.0402
F 0.9430 -1.6336 1.2703
H 0.8059 1.1294 -0.5785
H -1.2584 -0.9475 0.4068
N -1.7593 0.6818 -0.8630
H 1.9155 0.0721 1.5518
C -0.8081 -0.1006 -0.0804
C 1.4804 -0.5107 0.7404
O -2.8990 0.2399 -0.9029
O -1.3718 1.6992 -1.4153
F 2.4860 -0.8864 -0.0888
SMILES: O=[N+]([O-])/C=C/C(F)F

15
C5H7NO2
H -0.8608 -1.8492 -1.8923
O 0.4166 0.4895 3.7469
H -0.5249 1.8689 2.0724
C 0.5731 -0.1591 -1.9164
H 0.6140 -1.2543 0.0189
H 0.5885 0.8735 -2.2310
C -0.2799 0.7078 0.3051
C -0.1743 0.9617 1.6124
H -0.7569 1.5066 -0.2554
H 1.3779 -0.7665 -2.2986
H -1.6370 -0.2029 -1.8293
O 0.8676 -1.0085 2.2446
C -0.7497 -0.7986 -1.6768
N 0.4151 0.0745 2.5935
C 0.1306 -0.4434 -0.4940
SMILES: O=[N+]([O-])/C=C\C1CC1

12
C3H5NO3
H 1.9040 -0.8098 -2.3218
H -0.1466 0.0918 -1.6299
N -1.2338 1.1553 1.0421
O 1.5255 -1.1501 -1.5103
H 0.5022 -1.7177 0.5438
O -1.9811 1.5434 1.9299
C 0.6796 -0.1521 -0.9594
H -1.0164 -0.6477 2.1051
O -0.9292 1.8026 0.0460
C 0.1524 -0.7184 0.3174
H 1.2218 0.7748 -0.7638
C -0.6785 -0.1721 1.2010
SMILES: O=[N+]([O-])/C=C\CO